Geometry and vibrations, computed (gas phase, Å, at the energy minimum):

C#Cc1cc(/C(=N\O)N(CN)[C@H](C#C)CCc2ccn[nH]2)cnn1, C16H17N7O

41
C#Cc1cc(/C(=N\O)N(CN)[C@H](C#C)CCc2ccn[nH]2)cnn1
C 3.5773 3.4024 -0.6945
C 3.3775 2.2170 -0.6057
C 3.0926 0.8169 -0.5079
C 1.7898 0.3453 -0.7164
C 1.5965 -1.0141 -0.6017
C 0.2594 -1.6247 -0.8010
N -0.0348 -2.3714 -1.8071
O 1.0681 -2.4989 -2.6758
N -0.7432 -1.2900 0.0933
C -2.0735 -1.7872 -0.2431
N -2.5836 -1.0925 -1.4186
C -0.3654 -1.1675 1.5183
C -1.2296 -1.9884 2.3746
C -1.9297 -2.6339 3.1133
C -0.3232 0.2852 2.0256
C -1.4964 1.1741 1.5795
C -1.1844 1.9788 0.3587
C -0.4878 3.1665 0.2260
C -0.4325 3.3953 -1.1605
N -1.0460 2.4302 -1.8420
N -1.4970 1.5872 -0.8946
C 2.7176 -1.7938 -0.3086
N 3.9309 -1.2912 -0.1070
N 4.1257 0.0207 -0.2023
H 3.7693 4.4437 -0.7720
H 0.9889 1.0293 -0.9647
H 0.7094 -3.0491 -3.3749
H -2.0382 -2.8731 -0.3762
H -2.7274 -1.5664 0.5939
H -3.5816 -1.2391 -1.4899
H -2.1562 -1.4848 -2.2484
H 0.6421 -1.5729 1.6270
H -2.5375 -3.2134 3.7637
H -0.2805 0.2368 3.1140
H 0.6075 0.7413 1.6883
H -2.3965 0.5772 1.4220
H -1.7299 1.8698 2.3844
H -0.0820 3.7719 1.0174
H 0.0229 4.2137 -1.6914
H -1.9605 0.7187 -1.1673
H 2.6416 -2.8695 -0.2285

Vibrational wavenumbers, cm⁻¹: 20, 30, 46, 49, 63, 81, 101, 110, 126, 140, 148, 162, 169, 179, 204, 221, 232, 263, 263, 296, 321, 329, 340, 346, 353, 364, 431, 446, 462, 496, 521, 545, 566, 579, 635, 638, 651, 655, 662, 664, 674, 694, 705, 719, 740, 767, 785, 830, 878, 883, 889, 913, 920, 933, 938, 948, 958, 969, 1016, 1025, 1032, 1038, 1058, 1064, 1079, 1102, 1107, 1134, 1146, 1176, 1183, 1202, 1240, 1256, 1271, 1294, 1317, 1331, 1354, 1361, 1369, 1379, 1388, 1391, 1400, 1429, 1434, 1474, 1478, 1494, 1494, 1515, 1519, 1563, 1625, 1630, 1643, 1675, 2170, 2178, 3009, 3052, 3054, 3058, 3100, 3104, 3144, 3194, 3201, 3246, 3263, 3338, 3457, 3461, 3504, 3591, 3847
Zero-point energy: 842 kJ/mol
Entropy at 298.15 K (vibrations below 60 cm^-1 counted as 60): 654.4 J/(mol K)
Rotational constants (GHz): 0.289, 0.238, 0.187

CS[C@]1(C[C@H]2CCC[C@H](C(C)(C)C)O2)CCCCNC1, C17H33NOS

53
CS[C@]1(C[C@H]2CCC[C@H](C(C)(C)C)O2)CCCCNC1
C -0.3863 2.8313 2.1539
S 0.9265 3.3056 1.0139
C 0.9147 1.9312 -0.1999
C 1.4994 0.6799 0.4736
C 1.3300 -0.6347 -0.3002
C 2.3954 -1.6636 0.0573
C 2.1752 -2.2116 1.4593
C 0.7681 -2.7898 1.5505
C -0.2662 -1.7435 1.1531
C -1.7192 -2.2490 1.1117
C -2.6401 -1.0750 0.7789
C -1.9036 -3.3380 0.0567
C -2.1061 -2.7921 2.4869
O 0.0207 -1.1982 -0.1309
C 1.8607 2.3989 -1.3178
C 1.2739 3.3796 -2.3367
C 0.5523 2.6981 -3.4989
C -0.7450 1.9996 -3.1209
N -0.5551 1.0700 -2.0166
C -0.5176 1.7241 -0.7144
H -0.3653 3.5650 2.9566
H -1.3646 2.8581 1.6798
H -0.2106 1.8461 2.5831
H 1.0669 0.5663 1.4679
H 2.5655 0.8629 0.6312
H 1.3733 -0.4234 -1.3667
H 2.3314 -2.4858 -0.6598
H 3.3837 -1.2130 -0.0459
H 2.2974 -1.4153 2.1989
H 2.9164 -2.9764 1.6933
H 0.5646 -3.1378 2.5632
H 0.6895 -3.6479 0.8791
H -0.2368 -0.9400 1.9058
H -2.4376 -0.6910 -0.2193
H -3.6827 -1.3931 0.8182
H -2.5091 -0.2604 1.4951
H -1.3424 -4.2387 0.3043
H -2.9572 -3.6139 -0.0078
H -1.5774 -2.9867 -0.9208
H -1.5576 -3.6999 2.7344
H -1.9187 -2.0539 3.2695
H -3.1695 -3.0330 2.5028
H 2.2183 1.5150 -1.8513
H 2.7367 2.8430 -0.8368
H 2.0922 3.9717 -2.7497
H 0.6106 4.0885 -1.8339
H 0.3313 3.4390 -4.2709
H 1.2280 1.9622 -3.9424
H -1.5034 2.7594 -2.8761
H -1.1121 1.4387 -3.9810
H -1.2616 0.3505 -2.0204
H -1.0645 1.1182 0.0048
H -1.0123 2.7026 -0.7651

Vibrational wavenumbers, cm⁻¹: 35, 42, 52, 73, 89, 100, 127, 148, 152, 182, 193, 212, 231, 233, 252, 256, 264, 272, 292, 308, 312, 322, 338, 342, 381, 393, 396, 410, 439, 448, 460, 476, 496, 516, 538, 545, 639, 679, 732, 750, 776, 782, 820, 834, 867, 880, 893, 898, 909, 926, 941, 950, 952, 954, 959, 962, 972, 982, 999, 1006, 1033, 1041, 1052, 1058, 1069, 1083, 1102, 1118, 1124, 1141, 1144, 1182, 1193, 1203, 1219, 1233, 1246, 1257, 1267, 1277, 1295, 1298, 1302, 1305, 1328, 1344, 1350, 1357, 1365, 1370, 1379, 1380, 1385, 1390, 1394, 1396, 1397, 1402, 1405, 1421, 1423, 1428, 1468, 1473, 1477, 1480, 1481, 1485, 1490, 1491, 1492, 1493, 1495, 1495, 1500, 1506, 1508, 1510, 1514, 1529, 2937, 2942, 2978, 3021, 3022, 3022, 3026, 3028, 3031, 3032, 3034, 3040, 3040, 3042, 3065, 3070, 3073, 3078, 3078, 3084, 3089, 3092, 3096, 3098, 3103, 3106, 3115, 3116, 3122, 3125, 3126, 3140, 3568
Zero-point energy: 1274 kJ/mol
Entropy at 298.15 K (vibrations below 60 cm^-1 counted as 60): 627.9 J/(mol K)
Rotational constants (GHz): 0.448, 0.204, 0.197

CS[C@]1(C[C@@H]2CCC[C@H](C(C)(C)C)O2)CCCCNC1, C17H33NOS

53
CS[C@]1(C[C@@H]2CCC[C@H](C(C)(C)C)O2)CCCCNC1
C -3.3363 3.0305 0.2384
S -2.9387 1.4302 -0.4858
C -1.1412 1.5789 -0.8166
C -0.3515 1.6174 0.5002
C -0.4293 0.3921 1.3955
C -0.1305 0.7298 2.8478
C -0.1225 -0.5358 3.6939
C 0.8037 -1.5811 3.0807
C 0.4479 -1.8028 1.6164
C 1.3257 -2.8153 0.8660
C 1.2133 -4.1811 1.5422
C 0.8127 -2.9398 -0.5688
C 2.7874 -2.3727 0.8367
O 0.5132 -0.5653 0.9150
C -0.8596 2.8602 -1.6154
C 0.4452 2.8559 -2.4224
C 0.2753 2.2798 -3.8274
C -0.0056 0.7861 -3.8731
N -1.1341 0.4083 -3.0309
C -0.7821 0.3202 -1.6204
H -4.3904 2.9855 0.5027
H -2.7620 3.2232 1.1428
H -3.1893 3.8392 -0.4734
H -0.6912 2.4830 1.0735
H 0.7052 1.7921 0.2731
H -1.4356 -0.0445 1.3344
H -0.8782 1.4358 3.2151
H 0.8453 1.2227 2.8946
H 0.1789 -0.3144 4.7181
H -1.1378 -0.9404 3.7405
H 1.8384 -1.2380 3.1456
H 0.7256 -2.5177 3.6328
H -0.5908 -2.1702 1.5670
H 0.1713 -4.4996 1.6139
H 1.6396 -4.1767 2.5443
H 1.7511 -4.9276 0.9570
H -0.2464 -3.2064 -0.5809
H 1.3633 -3.7202 -1.0961
H 0.9343 -2.0046 -1.1107
H 3.3669 -3.0560 0.2142
H 2.8786 -1.3695 0.4230
H 3.2302 -2.3778 1.8326
H -1.6877 3.0325 -2.3039
H -0.8472 3.6954 -0.9116
H 0.7921 3.8860 -2.5198
H 1.2341 2.3206 -1.8860
H 1.1782 2.4734 -4.4115
H -0.5465 2.8071 -4.3174
H 0.9066 0.2434 -3.5784
H -0.2361 0.5003 -4.8999
H -1.5047 -0.4762 -3.3417
H -1.2812 -0.5392 -1.1693
H 0.2923 0.1433 -1.4967

Vibrational wavenumbers, cm⁻¹: 16, 35, 47, 66, 74, 96, 114, 133, 141, 184, 196, 206, 221, 239, 249, 252, 259, 266, 275, 295, 305, 322, 337, 344, 356, 377, 390, 400, 443, 461, 463, 491, 501, 516, 557, 572, 588, 644, 737, 749, 782, 794, 819, 838, 859, 873, 889, 904, 920, 934, 946, 953, 953, 960, 962, 969, 972, 982, 1006, 1033, 1038, 1040, 1057, 1073, 1078, 1094, 1118, 1125, 1134, 1141, 1152, 1173, 1190, 1209, 1222, 1230, 1244, 1250, 1263, 1274, 1292, 1297, 1304, 1306, 1328, 1346, 1347, 1353, 1356, 1370, 1374, 1382, 1384, 1388, 1397, 1398, 1399, 1404, 1415, 1421, 1428, 1430, 1464, 1472, 1476, 1479, 1482, 1485, 1485, 1492, 1493, 1494, 1495, 1499, 1501, 1502, 1506, 1510, 1514, 1529, 2932, 2932, 2982, 2999, 3020, 3022, 3024, 3024, 3025, 3027, 3027, 3033, 3033, 3042, 3044, 3068, 3069, 3072, 3073, 3076, 3079, 3081, 3085, 3093, 3097, 3100, 3105, 3116, 3122, 3127, 3133, 3140, 3570
Zero-point energy: 1272 kJ/mol
Entropy at 298.15 K (vibrations below 60 cm^-1 counted as 60): 635.5 J/(mol K)
Rotational constants (GHz): 0.429, 0.209, 0.166

CS[C@]1(C[C@@H]2CCC[C@@H](C(C)(C)C)O2)CCCCNC1, C17H33NOS

53
CS[C@]1(C[C@@H]2CCC[C@@H](C(C)(C)C)O2)CCCCNC1
C -3.3520 2.8595 1.4509
S -1.8893 3.0548 0.4180
C -0.8318 1.6505 0.9467
C -1.4079 0.3218 0.4349
C -1.4096 0.1299 -1.0854
C -2.5465 -0.7643 -1.5652
C -2.2892 -2.2171 -1.1930
C -0.9371 -2.6442 -1.7532
C 0.1575 -1.7057 -1.2620
C 1.5632 -1.9845 -1.8193
C 2.5474 -1.0046 -1.1796
C 1.6086 -1.8135 -3.3363
C 1.9810 -3.4068 -1.4484
O -0.1551 -0.3526 -1.5773
C -0.7503 1.6041 2.4791
C 0.4945 0.9158 3.0498
C 1.6615 1.8823 3.2358
C 2.2834 2.3884 1.9360
N 1.3847 2.9257 0.9272
C 0.5306 1.9442 0.2856
H -4.0549 3.6228 1.1248
H -3.8131 1.8834 1.3110
H -3.1267 3.0149 2.5030
H -2.4336 0.2320 0.8023
H -0.8505 -0.4896 0.9106
H -1.5203 1.1096 -1.5504
H -3.4895 -0.4036 -1.1509
H -2.6123 -0.6814 -2.6524
H -3.0822 -2.8576 -1.5805
H -2.2901 -2.3335 -0.1052
H -0.9744 -2.6153 -2.8445
H -0.7071 -3.6664 -1.4527
H 0.2275 -1.8180 -0.1685
H 3.5642 -1.2326 -1.5023
H 2.5171 -1.0793 -0.0894
H 2.3180 0.0211 -1.4608
H 0.9878 -2.5512 -3.8445
H 1.2699 -0.8194 -3.6226
H 2.6321 -1.9449 -3.6900
H 3.0223 -3.5692 -1.7281
H 1.8930 -3.5768 -0.3730
H 1.3798 -4.1552 -1.9633
H -1.6480 1.0999 2.8441
H -0.7868 2.6215 2.8754
H 0.7965 0.0725 2.4208
H 0.2392 0.4923 4.0226
H 2.4485 1.4045 3.8254
H 1.3075 2.7359 3.8222
H 2.8299 1.5697 1.4600
H 3.0221 3.1558 2.1739
H 0.8538 3.7181 1.2640
H 1.0898 1.0112 0.2239
H 0.3471 2.2453 -0.7492

Vibrational wavenumbers, cm⁻¹: 23, 36, 53, 73, 81, 99, 120, 135, 149, 176, 195, 216, 218, 238, 244, 257, 262, 273, 275, 300, 318, 328, 336, 340, 370, 387, 394, 404, 442, 447, 464, 485, 501, 525, 543, 570, 614, 670, 708, 746, 781, 796, 811, 833, 843, 876, 889, 896, 911, 928, 949, 954, 954, 956, 961, 964, 972, 983, 1004, 1022, 1027, 1035, 1050, 1068, 1074, 1093, 1096, 1102, 1123, 1140, 1149, 1171, 1193, 1197, 1225, 1231, 1246, 1251, 1266, 1272, 1286, 1296, 1304, 1310, 1328, 1343, 1352, 1357, 1364, 1370, 1376, 1383, 1384, 1391, 1396, 1398, 1399, 1402, 1406, 1408, 1418, 1428, 1468, 1478, 1480, 1481, 1484, 1486, 1489, 1491, 1493, 1494, 1498, 1500, 1503, 1505, 1506, 1510, 1514, 1530, 2942, 3011, 3018, 3018, 3022, 3023, 3025, 3025, 3029, 3031, 3034, 3035, 3043, 3043, 3057, 3064, 3068, 3071, 3074, 3076, 3079, 3085, 3088, 3096, 3098, 3105, 3106, 3114, 3126, 3128, 3130, 3142, 3534
Zero-point energy: 1273 kJ/mol
Entropy at 298.15 K (vibrations below 60 cm^-1 counted as 60): 631.7 J/(mol K)
Rotational constants (GHz): 0.422, 0.222, 0.173

O=C(O)/C=C/C=C/C=C\c1ccc(Cl)cc1, C13H11ClO2

27
O=C(O)/C=C/C=C/C=C\c1ccc(Cl)cc1
O 2.3761 4.5413 0.9838
C 1.2441 4.9546 0.9279
O 0.9342 6.2521 1.1440
C 0.0449 4.1576 0.6280
C 0.1549 2.8422 0.3770
C -0.9631 1.9837 0.0788
C -0.8220 0.6619 -0.1591
C -1.9342 -0.2006 -0.4854
C -1.8900 -1.5365 -0.6678
C -0.7329 -2.4222 -0.4887
C -0.5500 -3.4888 -1.3756
C 0.5301 -4.3509 -1.2542
C 1.4347 -4.1585 -0.2179
Cl 2.7832 -5.2299 -0.0550
C 1.2631 -3.1296 0.6980
C 0.1803 -2.2706 0.5600
H 1.7698 6.6975 1.3306
H -0.9082 4.6672 0.6202
H 1.1452 2.4007 0.4033
H -1.9512 2.4308 0.0532
H 0.1730 0.2344 -0.1344
H -2.8871 0.2933 -0.6381
H -2.7975 -2.0219 -1.0078
H -1.2588 -3.6365 -2.1796
H 0.6725 -5.1650 -1.9490
H 1.9624 -3.0122 1.5124
H 0.0266 -1.4940 1.2957

Vibrational wavenumbers, cm⁻¹: 23, 32, 47, 67, 85, 119, 148, 188, 210, 248, 256, 296, 330, 357, 375, 417, 439, 475, 538, 547, 603, 609, 640, 661, 702, 738, 748, 778, 818, 845, 857, 869, 906, 956, 966, 970, 989, 998, 1034, 1039, 1098, 1121, 1124, 1136, 1191, 1199, 1212, 1231, 1261, 1303, 1309, 1322, 1328, 1337, 1391, 1426, 1455, 1529, 1604, 1626, 1644, 1665, 1682, 1793, 3148, 3151, 3165, 3167, 3173, 3182, 3195, 3200, 3213, 3214, 3776
Zero-point energy: 541 kJ/mol
Entropy at 298.15 K (vibrations below 60 cm^-1 counted as 60): 522.3 J/(mol K)
Rotational constants (GHz): 0.858, 0.139, 0.122

O=C(O)/C=C/C=C\C=C\c1ccc(Cl)cc1, C13H11ClO2

27
O=C(O)/C=C/C=C\C=C\c1ccc(Cl)cc1
O -4.3500 1.1194 -1.7196
C -4.9333 0.7977 -0.7135
O -6.2734 0.9078 -0.5858
C -4.3190 0.2493 0.5054
C -2.9887 0.0703 0.5658
C -2.3132 -0.4654 1.7218
C -0.9772 -0.6568 1.8274
C 0.0127 -0.3584 0.8212
C 1.3262 -0.5756 1.0308
C 2.4175 -0.3031 0.0999
C 2.2160 0.2042 -1.1906
C 3.2851 0.4560 -2.0347
C 4.5796 0.2010 -1.5931
Cl 5.9153 0.5184 -2.6447
C 4.8124 -0.3045 -0.3229
C 3.7303 -0.5533 0.5111
H -6.5920 1.2703 -1.4217
H -4.9719 0.0015 1.3303
H -2.4148 0.3479 -0.3094
H -2.9369 -0.7315 2.5662
H -0.5984 -1.0704 2.7552
H -0.3215 0.0574 -0.1202
H 1.6247 -0.9892 1.9891
H 1.2159 0.4061 -1.5469
H 3.1251 0.8467 -3.0285
H 5.8228 -0.4980 0.0044
H 3.9067 -0.9478 1.5032

Vibrational wavenumbers, cm⁻¹: 19, 31, 39, 56, 98, 123, 143, 184, 188, 207, 245, 295, 338, 359, 382, 411, 445, 477, 508, 524, 605, 639, 652, 660, 711, 715, 737, 801, 835, 837, 859, 883, 889, 958, 960, 969, 981, 1002, 1023, 1032, 1050, 1121, 1125, 1144, 1189, 1199, 1231, 1250, 1276, 1290, 1311, 1322, 1340, 1354, 1384, 1432, 1462, 1530, 1607, 1623, 1642, 1667, 1678, 1792, 3142, 3153, 3174, 3177, 3180, 3190, 3196, 3201, 3214, 3215, 3777
Zero-point energy: 541 kJ/mol
Entropy at 298.15 K (vibrations below 60 cm^-1 counted as 60): 524.6 J/(mol K)
Rotational constants (GHz): 1.074, 0.126, 0.113